## Enthalpies of isomers (computed, isolated molecules, 298.15 K, machine-learned potential, ±0.2 kcal/mol)

### C12H22F2N2O

isomer,enthalpy above the lowest of these (kcal/mol)
CC(=O)[C@H](CN)C(C)(C)[C@@H]1CC[C@@H](C(F)F)N1,1.7
CC(=O)[C@H](CN)C(C)(C)[C@H]1CC[C@H](C(F)F)N1,1.3
CC(=O)[C@H](CN)C(C)(C)[C@@H]1CC[C@H](C(F)F)N1,0.6
CC(=O)[C@H](CN)C(C)(C)[C@H]1CC[C@@H](C(F)F)N1,0.0

### C12H21N

isomer,enthalpy above the lowest of these (kcal/mol)
C=C[C@H](C[C@@H](C=C)N(C)C)C1CC1,0.5
C=C[C@@H](C[C@@H](C=C)C1CC1)N(C)C,0.0

### C8H14O4Si

isomer,enthalpy above the lowest of these (kcal/mol)
C[Si](C)(C)CC(=O)/C=C(/O)C(=O)O,0.7
C[Si](C)(C)CC(=O)/C=C(\O)C(=O)O,0.0

### C10H14

isomer,enthalpy above the lowest of these (kcal/mol)
C=CC/C=C\C=C/C1CC1,2.2
C=CC/C=C/C=C\C1CC1,1.6
C=CC/C=C\C=C\C1CC1,1.2
C=CC/C=C/C=C/C1CC1,0.0

### C14H13N5O2

isomer,enthalpy above the lowest of these (kcal/mol)
NC(=O)c1ncc(/N=N/[C@H]2C[C@H]2C(=O)c2ccccc2)[nH]1,1.7
NC(=O)c1ncc(/N=N/[C@H]2C[C@@H]2C(=O)c2ccccc2)[nH]1,0.0

### C16H25FN2OS3

isomer,enthalpy above the lowest of these (kcal/mol)
C#C[C@H](CC[C@H]1S[C@@H](NC)SC[C@H]1C(=O)CS)[C@H]1CCN[C@H]1F,4.0
C#C[C@H](CC[C@H]1S[C@H](NC)SC[C@H]1C(=O)CS)[C@H]1CCN[C@@H]1F,0.8
C#C[C@H](CC[C@H]1S[C@@H](NC)SC[C@H]1C(=O)CS)[C@H]1CCN[C@@H]1F,0.8
C#C[C@H](CC[C@H]1S[C@H](NC)SC[C@@H]1C(=O)CS)[C@@H]1CCN[C@H]1F,0.0

### C5H8Cl2

isomer,enthalpy above the lowest of these (kcal/mol)
Cl[C@H]1CCC[C@H]1Cl,2.3
Cl[C@H]1CCC[C@@H]1Cl,0.0

### C10H20N2O2

isomer,enthalpy above the lowest of these (kcal/mol)
CO/C(CC(C)(C)C)=N\CNC(C)=O,5.9
CO/C(CC(C)(C)C)=N/CNC(C)=O,0.0